## Reaction enthalpies from bond strengths, computed (isolated molecules, 298.15 K, bond dissociation enthalpies in kcal/mol, machine-learned potential, ±0.5 kcal/mol)

FC(F)(F)COCOCBr + Br → BrCOCBr + OCC(F)(F)F: ΔH 0.6 kcal/mol
  broken: C-O in FC(F)(F)COCOCBr 90.5, Br-H in Br 87.2
  formed: C-Br in BrCOCBr 69.6, O-H in OCC(F)(F)F 107.5

CC(=O)ONCC(F)F + N → NCC(F)F + CC(=O)ON: ΔH 4.3 kcal/mol
  broken: C-N in CC(=O)ONCC(F)F 75.3, N-H in N 107.2
  formed: C-N in NCC(F)F 88.6, N-H in CC(=O)ON 89.6